Calculated heats of reaction (gas phase, 298.15 K, ±0.4 to 1 kcal/mol)

reaction: type, ΔH (kcal/mol)
CC(N)(O)c1ccccc1 ⇌ C=C(N)c1ccccc1 + O: loss of water, 11.2
CC(N)(O)c1ccccc1 + C ⇌ CC + NC(O)c1ccccc1: exchange of groups with methane, 7.6
O=C(OCBr)c1cccc(-c2ccccc2)c1 + O[N+](=O)[O-] ⇌ O=C(OCBr)c1cccc(-c2ccccc2)c1[N+](=O)[O-] + O: nitration of the aromatic ring with nitric acid, -20.7
O=C(OCBr)c1cccc(-c2ccccc2)c1 + ClCl ⇌ O=C(OC(Cl)Br)c1cccc(-c2ccccc2)c1 + Cl: chlorination of a saturated carbon, -25.0
O=C(O)CCC(=O)S + C ⇌ CCCC(=O)O + O=CS: exchange of groups with methane, 10.4
O=C(O)CCC(=O)S + C ⇌ CCCC(=O)S + O=CO: exchange of groups with methane, 10.0
CCc1cccc(S(=O)(=O)NCCO)c1 + C ⇌ CCO + CCc1cccc(S(=O)(=O)NC)c1: exchange of groups with methane, 5.9
CCc1cccc(S(=O)(=O)NCCO)c1 + O[N+](=O)[O-] ⇌ CCc1ccc([N+](=O)[O-])c(S(=O)(=O)NCCO)c1 + O: nitration of the aromatic ring with nitric acid, -24.9
FC(F)C1C=N1 + [H][H] ⇌ FC(F)C1CN1: hydrogenation of the C=N bond, -36.2
FC(F)C1C=N1 + ClCl ⇌ FC(F)(Cl)C1C=N1 + Cl: chlorination of a saturated carbon, -29.5
CC(C)(C)C=C=CCB(O)O + Br ⇌ CC(C)(C)C(Br)C=CCB(O)O: addition of hydrogen bromide to the C=C bond, -27.3
CC(C)(C)C=C=CCB(O)O + BrBr ⇌ CC(C)(C)C(Br)C(Br)=CCB(O)O: addition of bromine to the C=C bond, -37.2
CC(=O)CC1OC1C1CCC1 + [H][H] ⇌ CCCCC1OC1CC(C)=O: opening of the four-membered ring with hydrogen, -33.6
CC(=O)CC1OC1C1CCC1 + C#N ⇌ CC(O)(C#N)CC1OC1C1CCC1: addition of hydrogen cyanide to the carbonyl group, -12.7
O=CCC(S)CF + OO ⇌ O=C(O)CC(S)CF + O: oxidation of the C(=O)-H group with hydrogen peroxide, -88.9
O=CCC(S)CF + C#N ⇌ N#CC(O)CC(S)CF: addition of hydrogen cyanide to the carbonyl group, -13.5
CCC1CCN(C(=O)OC)CC1 + O ⇌ CCC1CCN(C(=O)O)CC1 + CO: hydrolysis of the C(=O)-O bond, 3.9
CCC1CCN(C(=O)OC)CC1 + ClCl ⇌ COC(=O)N1CCC(C(C)Cl)CC1 + Cl: chlorination of a saturated carbon, -31.4
C=CCSC=Cc1ccc(C)cc1 + Cl ⇌ C=CCSC(Cl)Cc1ccc(C)cc1: addition of hydrogen chloride to the C=C bond, -12.0
C=CCSC=Cc1ccc(C)cc1 + C ⇌ C=CC + CSC=Cc1ccc(C)cc1: exchange of groups with methane, 4.0
Cc1cccc(N(C)C)c1 + ClCl ⇌ Cc1cccc(N(C)CCl)c1 + Cl: chlorination of a saturated carbon, -33.4
Cc1cccc(N(C)C)c1 + ClCl ⇌ CN(C)c1cccc(CCl)c1 + Cl: chlorination of a saturated carbon, -27.6
C=CCOC(C=C)C(C)=O + C=CC=C ⇌ C=CC(OCC1CC=CCC1)C(C)=O: Diels-Alder reaction with 1,3-butadiene, -41.2
C=CCOC(C=C)C(C)=O + C#N ⇌ C=CCOC(C=C)C(C)(O)C#N: addition of hydrogen cyanide to the carbonyl group, -13.0